## Calculated bond dissociation enthalpy by substituent (isolated molecules, 298.15 K, ±2 kJ/mol)

substituent: molecule, product, bond dissociation enthalpy (kJ/mol)
- bromo: CS(=O)(=O)C(N)C(=O)OCBr, CS(=O)(=O)C(N)[C]=O + [O]CBr, 405.7
- cyano: CS(=O)(=O)C(N)C(=O)OCC#N, CS(=O)(=O)C(N)[C]=O + N#CC[O], 423.2
- acetamido: CC(=O)NCOC(=O)C(N)S(C)(=O)=O, CC(=O)NC[O] + CS(=O)(=O)C(N)[C]=O, 424.9
- formyl: CS(=O)(=O)C(N)C(=O)OCC=O, CS(=O)(=O)C(N)[C]=O + [O]CC=O, 425.3
- aminomethyl: CS(=O)(=O)C(N)C(=O)OCCN, CS(=O)(=O)C(N)[C]=O + NCC[O], 425.4
- hydroxymethyl: CS(=O)(=O)C(N)C(=O)OCCO, CS(=O)(=O)C(N)[C]=O + [O]CCO, 427.7
- carboxy: CS(=O)(=O)C(N)C(=O)OCC(=O)O, CS(=O)(=O)C(N)[C]=O + [O]CC(=O)O, 431.9
- methylsulfonyl: CS(=O)(=O)COC(=O)C(N)S(C)(=O)=O, CS(=O)(=O)C[O] + CS(=O)(=O)C(N)[C]=O, 432.5

- tert-butyl: CC(C)(C)c1cnc(S)cn1, CC(C)(C)c1cnc(S)[c]n1 + [H], 445.2
- vinyl: C=Cc1cnc(S)cn1, C=Cc1cnc(S)[c]n1 + [H], 446.3
- ethyl: CCc1cnc(S)cn1, CCc1cnc(S)[c]n1 + [H], 446.8
- cyclopropyl: Sc1cnc(C2CC2)cn1, Sc1[c]nc(C2CC2)cn1 + [H], 447.4
- acetamido: CC(=O)Nc1cnc(S)cn1, CC(=O)Nc1cnc(S)[c]n1 + [H], 451.7
- bromo: Sc1cnc(Br)cn1, Sc1[c]nc(Br)cn1 + [H], 452.8
- acetoxy: CC(=O)Oc1cnc(S)cn1, CC(=O)Oc1cnc(S)[c]n1 + [H], 453.2
- carboxy: O=C(O)c1cnc(S)cn1, O=C(O)c1cnc(S)[c]n1 + [H], 455.7

- dimethylamino: CC(C)CNc1cccc(N(C)C)c1, CC(C)CNc1c[c]cc(N(C)C)c1 + [H], 468.5
- cyclopropyl: CC(C)CNc1cccc(C2CC2)c1, CC(C)CNc1c[c]cc(C2CC2)c1 + [H], 469.0
- methyl: Cc1cccc(NCC(C)C)c1, Cc1c[c]cc(NCC(C)C)c1 + [H], 469.0
- H: CC(C)CNc1ccccc1, CC(C)CNc1c[c]ccc1 + [H], 469.4
- phenyl: CC(C)CNc1cccc(-c2ccccc2)c1, CC(C)CNc1c[c]cc(-c2ccccc2)c1 + [H], 469.8
- formyl: CC(C)CNc1cccc(C=O)c1, CC(C)CNc1c[c]cc(C=O)c1 + [H], 470.1
- acetamido: CC(=O)Nc1cccc(NCC(C)C)c1, CC(=O)Nc1c[c]cc(NCC(C)C)c1 + [H], 470.6
- cyano: CC(C)CNc1cccc(C#N)c1, CC(C)CNc1c[c]cc(C#N)c1 + [H], 472.9